**Calculated geometry (gas phase, Å, at the energy minimum)**

O=C(CBr)/N=C/C(F)F, C4H4BrF2NO

13
C4H4BrF2NO
F -3.30 -0.17 -0.37
C -1.04 0.05 0.09
H 3.10 1.05 0.06
C 1.03 0.93 -0.41
C 2.32 0.30 0.05
C -2.17 -0.89 -0.19
H -1.99 -1.51 -1.07
O 0.92 2.11 -0.63
H 2.58 -0.56 -0.56
H -1.17 0.73 0.93
F -2.37 -1.69 0.89
N -0.01 0.01 -0.65
Br 2.09 -0.35 1.86

Rotational constants (GHz): 1.743, 0.543, 0.435

O=C(CBr)/N=C\[SiH3], C3H6BrNOSi

13
C3H6BrNOSi
C -0.15 0.25 -1.10
C 1.15 0.61 0.77
H -1.35 -0.37 1.52
H -1.17 -0.91 -2.57
Br -0.14 -2.56 -1.01
H -0.84 1.92 2.16
C -0.23 -0.91 -2.05
H 0.26 0.09 3.26
H 0.62 -0.93 -2.72
N 1.11 0.43 -0.50
H 2.14 0.82 1.17
O -1.08 1.00 -0.91
Si -0.31 0.56 1.99

Rotational constants (GHz): 2.341, 0.826, 0.722

O=C(CBr)/N=C/c1ccc(C(F)(F)F)cc1, C10H7BrF3NO

23
C10H7BrF3NO
H 0.67 -1.00 -2.13
F -2.28 3.49 2.33
Br 4.57 -0.91 -1.23
F -3.74 3.23 0.77
C 2.31 -2.60 -1.17
C -1.11 0.68 -1.11
N 1.54 -1.70 -0.40
H 4.28 -3.38 -1.38
C -0.20 -0.05 -0.36
C -1.07 0.93 1.66
C -2.94 2.58 1.61
H -1.07 1.04 2.73
C -2.01 1.54 -0.49
C -1.98 1.66 0.89
C 3.77 -2.63 -0.80
H -1.12 0.58 -2.19
H 3.90 -2.77 0.27
O 1.84 -3.33 -2.01
C 0.72 -0.97 -1.04
H 0.53 -0.50 1.61
F -3.72 1.90 2.46
C -0.18 0.08 1.04
H -2.72 2.11 -1.07

Rotational constants (GHz): 1.036, 0.123, 0.117

O=C(CBr)/N=C\c1ccc(C(F)(F)F)cc1, C10H7BrF3NO

23
C10H7BrF3NO
F -0.28 -2.96 3.23
C 0.68 -0.17 -0.72
C -0.53 -0.69 -0.24
N -0.04 1.04 -2.77
C -0.59 -1.24 1.03
C 0.83 0.46 -2.05
C 1.76 -0.78 1.35
C -1.75 2.63 -2.08
H 2.76 0.13 -0.31
H 1.84 0.44 -2.45
H -1.40 3.36 -2.80
H -1.52 -1.65 1.40
F 1.65 -2.13 3.73
H -1.41 -0.68 -0.86
C 1.82 -0.25 0.07
C 0.55 -1.28 1.82
C 0.45 -1.84 3.21
O -2.24 0.40 -2.75
H 2.65 -0.83 1.97
H -2.82 2.69 -1.92
C -1.39 1.23 -2.50
Br -0.89 3.09 -0.40
F -0.14 -0.98 4.05

Rotational constants (GHz): 0.742, 0.199, 0.185

O=C(CBr)/N=C/c1cccs1, C7H6BrNOS

17
C7H6BrNOS
C 1.78 0.16 -1.83
Br 3.65 1.45 -0.15
H 3.80 0.49 -2.45
C -2.15 -1.23 2.35
C -2.25 0.44 0.76
C -1.02 -0.12 0.48
H -3.87 0.08 2.22
C -2.90 -0.20 1.84
H -2.40 -1.88 3.17
C -0.11 0.29 -0.56
N 1.01 -0.30 -0.74
H -0.41 1.13 -1.18
C 3.26 0.17 -1.56
H -2.65 1.27 0.21
O 1.32 0.47 -2.91
H 3.60 -0.79 -1.20
S -0.66 -1.43 1.54

Rotational constants (GHz): 1.429, 0.299, 0.273

O=C(CBr)/N=C\c1cccs1, C7H6BrNOS

17
C7H6BrNOS
C 0.41 2.76 0.85
H -0.21 3.64 0.67
O 1.68 1.74 -0.88
H -2.04 0.40 -1.72
C 0.61 -2.50 0.35
H 1.38 3.04 1.24
C 0.59 1.95 -0.41
S -1.70 -2.14 -0.66
C 0.58 -1.14 -0.05
H -0.80 -4.19 0.28
H 1.41 -0.47 0.05
C -0.56 -3.16 0.08
Br -0.50 1.72 2.21
H 1.47 -2.97 0.81
C -1.11 0.47 -1.16
C -0.62 -0.79 -0.62
N -0.60 1.64 -1.05

Rotational constants (GHz): 1.110, 0.449, 0.393